Calculated positions (Å), displacements from the relaxed shape (Å), forces (kcal/mol/Å, ±0.2) and work on the way back, half of force times distance (kcal/mol), distorted molecules. Atoms in the order of the SMILES, hydrogens last

**CC[C@@H](C)N=[N+]=[N-]**

16
positions, displacements, forces, work
C 0.107 -0.808 -1.958 -0.011 -0.007 0.028 20.6 5.6 -37.6 0.7
C -0.043 0.387 -1.078 -0.003 -0.018 -0.005 13.7 24.7 22.5 0.3
C 0.221 0.109 0.409 0.023 0.027 0.019 -22.4 -24.0 -19.4 0.8
C 0.176 1.313 1.277 0.027 -0.005 0.006 -0.9 43.3 -39.7 0.2
N -0.829 -0.894 0.813 0.024 -0.005 0.018 -12.2 23.9 -51.3 0.7
N -0.706 -1.399 1.887 -0.036 -0.014 -0.018 16.5 -9.4 51.7 0.7
N -0.604 -1.862 2.924 -0.015 0.038 0.009 -3.9 -5.6 -1.3 0.1
H -0.052 -0.514 -3.027 -0.005 0.014 -0.001 2.3 -6.4 19.3 0.1
H -0.603 -1.564 -1.722 -0.010 0.017 -0.001 -12.3 -14.5 5.6 0.1
H 1.122 -1.242 -1.907 0.000 -0.023 -0.003 -9.8 4.0 2.1 0.0
H -1.035 0.821 -1.164 0.009 -0.003 0.005 -4.9 -0.4 -0.1 0.0
H 0.660 1.193 -1.354 -0.003 0.004 0.006 -4.2 -7.9 -1.9 0.0
H 1.144 -0.424 0.508 -0.028 -0.016 0.013 19.7 -3.5 0.9 0.2
H -0.781 1.830 1.162 0.028 0.006 0.009 1.3 -1.6 -2.4 0.0
H 0.970 2.050 0.991 0.025 0.042 -0.003 -12.9 -16.7 6.1 0.5
H 0.266 1.084 2.284 -0.011 0.025 -0.038 9.2 -11.7 45.4 1.1

Sum of the work: 5.4 kcal/mol. Energy above the relaxed shape: 5.4 kcal/mol

**CC(=O)CNC(=O)[C@@H](N)CN**

24
positions, displacements, forces, work
C 2.232 2.092 -2.018 0.000 0.000 0.000 -0.8 -0.2 0.2 0.0
C 1.089 1.468 -1.268 0.000 0.000 0.000 0.4 0.2 0.3 0.0
O 0.248 0.788 -1.808 0.000 0.000 0.000 0.0 0.0 -0.1 0.0
C 1.063 1.743 0.233 0.000 0.000 0.000 0.9 -2.3 0.4 0.0
N 0.137 0.908 0.933 0.000 0.000 0.000 7.4 6.7 -2.6 0.0
C 0.364 -0.421 0.969 0.000 0.000 0.000 21.1 -12.5 -4.7 0.0
O 1.426 -0.920 0.624 0.000 0.000 0.000 5.0 1.5 -1.0 0.0
C -0.808 -1.280 1.439 0.000 0.000 0.000 51.7 -16.8 -53.1 0.0
N -1.838 -0.360 1.521 0.139 0.107 -0.246 -97.1 -7.9 198.0 31.5
C -1.099 -2.304 0.340 0.000 0.000 0.000 6.0 -5.9 -3.5 0.0
N -1.725 -1.612 -0.785 0.000 0.000 0.000 -0.1 -4.1 -1.7 0.0
H 2.395 3.121 -1.699 0.000 0.000 0.000 0.1 0.0 0.0 0.0
H 3.138 1.530 -1.790 0.000 0.000 0.000 0.2 -0.1 0.1 0.0
H 2.042 2.052 -3.085 0.000 0.000 0.000 0.1 0.0 -0.2 0.0
H 0.803 2.791 0.383 0.000 0.000 0.000 -0.2 0.1 0.2 0.0
H 2.071 1.593 0.620 0.000 0.000 0.000 0.7 0.2 -0.3 0.0
H -0.803 1.199 1.150 0.000 0.000 0.000 1.5 -0.7 -1.5 0.0
H -0.455 -1.807 2.327 0.000 0.000 0.000 -10.2 6.6 4.6 0.0
H -2.444 -0.826 2.587 0.000 0.000 0.000 45.7 53.1 -79.3 0.0
H -2.621 -0.527 0.985 0.000 0.000 0.000 -32.8 -17.2 -55.4 0.0
H -0.167 -2.817 0.090 0.000 0.000 0.000 -0.4 -1.0 0.0 0.0
H -1.807 -3.037 0.727 0.000 0.000 0.000 -0.8 -0.4 0.1 0.0
H -2.041 -2.276 -1.477 0.000 0.000 0.000 0.9 -0.1 0.3 0.0
H -1.061 -0.995 -1.240 0.000 0.000 0.000 0.7 0.8 -0.6 0.0

Sum of the work: 31.5 kcal/mol. Energy above the relaxed shape: 41.2 kcal/mol